Isomers (calculated, isolated molecules, 298.15 K):

**C8H11NO (±0.8 kJ/mol)**

isomer	ΔH relative to the lowest isomer listed (kJ/mol)
N#C[C@H]1CCC[C@@H](C=O)C1	3
N#C[C@H]1CCC[C@H](C=O)C1	0

**C3H2BrF3O (±0.8 kJ/mol)**

isomer	ΔH relative to the lowest isomer listed (kJ/mol)
FC(F)(F)[C@H]1O[C@@H]1Br	0
FC(F)(F)[C@H]1O[C@H]1Br	12

**C6H5F2N3 (±2 kJ/mol)**

isomer	ΔH relative to the lowest isomer listed (kJ/mol)
N#CCc1cc(C(F)F)n[nH]1	0
N#CCc1cc(C(F)F)[nH]n1	2

**C6H12O3Si (±1.9 kJ/mol)**

isomer	ΔH relative to the lowest isomer listed (kJ/mol)
O=C(C[SiH3])C(=O)CCCO	213
C[Si](C)(C)CC(=O)C(=O)O	0

**C6H13BN2O3 (±2 kJ/mol)**

isomer	ΔH relative to the lowest isomer listed (kJ/mol)
C=CC[C@H](N)C(=O)NCB(O)O	0
OB(O)[C@H]1NCN[C@H]2CCO[C@H]21	60
N[C@H](B(O)O/C=N\O)C1CCC1	280
O/N=C(/B(O)O)[C@H]1CCCCN1	135

**C7H10O (±0.8 kJ/mol)**

isomer	ΔH relative to the lowest isomer listed (kJ/mol)
C=C[C@H]1O[C@H]1C(=C)C	0
C=C[C@H]1O[C@@H]1C(=C)C	0

**C6H10ClNO (±0.8 kJ/mol)**

isomer	ΔH relative to the lowest isomer listed (kJ/mol)
CC/C=N\C(=O)CCCl	6
CC/C=N/C(=O)CCCl	0

**C8H14O3S (±0.9 kJ/mol)**

isomer	ΔH relative to the lowest isomer listed (kJ/mol)
CS(=O)(=O)[C@]12CCC[C@H]1COC2	0
CS(=O)(=O)[C@]12CCC[C@@H]1COC2	73